Geometry and vibrations, computed (isolated molecules, Å, at the energy minimum)

**c1ccc2cc3n[nH]nc3cc2c1, C10H7N3**

Harmonic vibrations (cm^-1): 106, 149, 276, 281, 339, 409, 419, 422, 470, 549, 586, 618, 657, 731, 751, 752, 755, 777, 790, 844, 858, 875, 888, 927, 976, 990, 992, 1019, 1139, 1149, 1176, 1192, 1196, 1247, 1274, 1299, 1330, 1393, 1421, 1426, 1480, 1493, 1515, 1534, 1609, 1658, 1678, 3177, 3180, 3196, 3200, 3201, 3208, 3648
Zero-point energy: 96.1 kcal/mol
Entropy at 298.15 K (vibrations below 60 cm^-1 counted as 60): 373.0 J/(mol K)
Rotational constants (GHz): 2.546, 0.562, 0.460

20
C10H7N3
C -1.14 -2.41 -1.41
C 0.15 -2.85 -0.98
C 0.97 -2.00 -0.30
C 0.57 -0.67 0.01
C 1.42 0.19 0.71
C 0.96 1.48 0.98
N 1.57 2.50 1.63
N 0.65 3.44 1.56
N -0.49 3.20 0.96
C -0.32 1.91 0.56
C -1.19 1.07 -0.14
C -0.74 -0.22 -0.41
C -1.57 -1.15 -1.13
H -1.78 -3.09 -1.95
H 0.47 -3.85 -1.21
H 1.95 -2.33 0.02
H 2.40 -0.14 1.03
H 0.82 4.35 1.97
H -2.16 1.40 -0.46
H -2.55 -0.81 -1.45

**N[C@@](O)(F)C[SiH3], C2H8FNOSi**

Harmonic vibrations (cm^-1): 75, 137, 175, 249, 331, 356, 371, 482, 512, 532, 555, 640, 776, 812, 852, 864, 942, 954, 964, 974, 1076, 1103, 1200, 1255, 1396, 1437, 1458, 1657, 2244, 2267, 2281, 3050, 3101, 3533, 3632, 3843
Zero-point energy: 65.9 kcal/mol
Entropy at 298.15 K (vibrations below 60 cm^-1 counted as 60): 361.0 J/(mol K)
Rotational constants (GHz): 4.849, 1.715, 1.690

14
C2H8FNOSi
N 0.50 -1.59 -0.05
C -0.54 -0.72 -0.44
O -0.33 -0.43 -1.78
F -1.81 -1.35 -0.36
C -0.62 0.51 0.45
Si 1.02 1.42 0.60
H 0.36 -1.92 0.89
H 0.53 -2.38 -0.68
H -1.11 0.03 -2.10
H -0.95 0.20 1.44
H -1.39 1.17 0.06
H 0.74 2.76 1.17
H 1.93 0.71 1.52
H 1.66 1.59 -0.72

**C#CCC/N=C(/Cc1ccc(Cl)cc1)OC, C13H14ClNO**

Harmonic vibrations (cm^-1): 11, 25, 44, 53, 61, 85, 129, 148, 176, 201, 243, 258, 295, 322, 342, 363, 374, 416, 422, 460, 499, 550, 593, 639, 642, 646, 662, 706, 746, 804, 819, 846, 850, 857, 885, 953, 972, 995, 1028, 1036, 1071, 1091, 1119, 1124, 1134, 1177, 1180, 1200, 1217, 1225, 1247, 1267, 1299, 1302, 1327, 1359, 1366, 1389, 1442, 1474, 1477, 1487, 1509, 1514, 1516, 1532, 1621, 1646, 1733, 2173, 3040, 3045, 3052, 3063, 3093, 3105, 3116, 3121, 3160, 3173, 3189, 3208, 3211, 3461
Zero-point energy: 150.7 kcal/mol
Entropy at 298.15 K (vibrations below 60 cm^-1 counted as 60): 543.7 J/(mol K)
Rotational constants (GHz): 0.784, 0.259, 0.216

30
C13H14ClNO
C -1.93 2.22 1.54
C -1.43 1.59 2.44
C -0.79 0.84 3.52
C 0.61 0.37 3.13
N 0.51 -0.66 2.10
C 1.07 -0.48 0.98
C 0.92 -1.52 -0.09
C -0.00 -1.10 -1.21
C -1.16 -0.38 -0.94
C -2.03 -0.02 -1.97
C -1.73 -0.38 -3.27
Cl -2.80 0.07 -4.55
C -0.58 -1.11 -3.56
C 0.27 -1.46 -2.53
O 1.79 0.65 0.71
C 2.50 0.75 -0.51
H -2.38 2.78 0.75
H -1.40 -0.02 3.77
H -0.72 1.48 4.40
H 1.22 1.22 2.83
H 1.06 -0.10 4.01
H 1.90 -1.79 -0.51
H 0.52 -2.40 0.41
H -1.39 -0.08 0.08
H -2.92 0.55 -1.76
H -0.37 -1.39 -4.58
H 1.17 -2.02 -2.75
H 1.84 0.66 -1.37
H 2.95 1.74 -0.50
H 3.29 0.00 -0.57

**C#CCC/N=C(\Cc1ccc(Cl)cc1)OC, C13H14ClNO**

Harmonic vibrations (cm^-1): 19, 30, 52, 61, 78, 116, 133, 164, 181, 202, 227, 263, 301, 330, 342, 380, 396, 415, 437, 454, 493, 517, 588, 641, 642, 650, 673, 702, 751, 782, 818, 840, 844, 873, 931, 965, 970, 985, 1036, 1049, 1059, 1088, 1112, 1120, 1123, 1185, 1188, 1199, 1221, 1227, 1232, 1287, 1301, 1315, 1320, 1340, 1359, 1390, 1439, 1476, 1483, 1488, 1490, 1509, 1523, 1531, 1621, 1647, 1729, 2174, 3033, 3053, 3057, 3071, 3084, 3105, 3122, 3136, 3170, 3178, 3180, 3211, 3214, 3464
Zero-point energy: 150.9 kcal/mol
Entropy at 298.15 K (vibrations below 60 cm^-1 counted as 60): 537.1 J/(mol K)
Rotational constants (GHz): 0.607, 0.310, 0.235

30
C13H14ClNO
C -0.30 -3.95 -1.46
C -0.16 -2.75 -1.57
C 0.04 -1.31 -1.67
C 1.42 -0.91 -1.14
N 1.58 0.53 -1.25
C 1.48 1.24 -0.20
C 1.23 0.81 1.22
C -0.21 0.37 1.41
C -0.51 -0.91 1.85
C -1.83 -1.33 1.99
C -2.85 -0.44 1.68
Cl -4.50 -0.95 1.84
C -2.57 0.85 1.25
C -1.25 1.25 1.12
O 1.57 2.59 -0.28
C 1.77 3.12 -1.59
H -0.44 -5.00 -1.38
H -0.05 -0.99 -2.70
H -0.73 -0.80 -1.09
H 2.19 -1.38 -1.75
H 1.53 -1.29 -0.12
H 1.90 0.00 1.49
H 1.45 1.66 1.87
H 0.29 -1.61 2.08
H -2.07 -2.33 2.32
H -3.38 1.52 1.02
H -1.03 2.25 0.77
H 1.80 4.19 -1.46
H 2.70 2.75 -2.01
H 0.95 2.83 -2.24